**Calculated conformers of N[C@H]1C[C@H]1/C=C\C(=O)O (isolated molecules, atoms numbered as in the SMILES, hydrogens last, ±0.004 eV)**

conformer: shape | ΔE (eV)
1: H10-N1-C2-C3 81°; C3-C4-C5-C6 -142°; C5-C6-C7-O8 0°; C6-C7-O9-H18 180° | 0.000
2: H10-N1-C2-C3 -159°; C3-C4-C5-C6 -141°; C5-C6-C7-O8 178°; C6-C7-O9-H18 180° | 0.068
3: H10-N1-C2-C3 91°; C3-C4-C5-C6 8°; C5-C6-C7-O8 -129°; C6-C7-O9-H18 -4°; hydrogen bond O9-H···N1 1.76 Å | 0.157